Reaction energies, calculated (gas phase, 298.15 K, machine-learned potential, ±0.9 kcal/mol)

reaction: type | heat of reaction (kcal/mol)
C=CC1CN(C(=O)O)CCO1 + C=CC=C → O=C(O)N1CCOC(C2CC=CCC2)C1: Diels-Alder reaction with 1,3-butadiene | -40.5
CC(C)(C)CC=Cc1cccc(C=O)c1 + O[N+](=O)[O-] → CC(C)(C)CC=Cc1cc(C=O)ccc1[N+](=O)[O-] + O: nitration of the aromatic ring with nitric acid | -26.1